**Bond dissociation enthalpies, calculated (isolated molecules, 298.15 K, some bonds left out, ±0.02 eV)**

**C#CCC(=O)CO**

bond,radicals formed,bond dissociation enthalpy (eV)
C-C,[C]#C + [CH2]C(=O)CO,5.106
C-C,C#C[CH2] + O=[C]CO,3.214
C-C,C#CC[C]=O + [CH2]O,3.622
C-O,C#CCC([CH2])=O + [OH],3.879
C-H,[C]#CCC(=O)CO + [H],5.807
C-H,C#C[CH]C(=O)CO + [H],3.639
C-H,C#CCC(=O)[CH]O + [H],3.469
O-H,C#CCC(=O)C[O] + [H],4.698

**COC(=O)C(=O)Cc1ccc(Cl)cc1**

bond,radicals formed,bond dissociation enthalpy (eV)
C-O,C[O] + O=[C]C(=O)Cc1ccc(Cl)cc1,4.208
C-C,CO[C]=O + O=[C]Cc1ccc(Cl)cc1,3.504
C-C,COC(=O)[C]=O + [CH2]c1ccc(Cl)cc1,3.152
C-C,[CH2]C(=O)C(=O)OC + Clc1cc[c]cc1,4.175
C-Cl,COC(=O)C(=O)Cc1cc[c]cc1 + [Cl],4.209
C-H,[CH2]OC(=O)C(=O)Cc1ccc(Cl)cc1 + [H],4.320
C-H,COC(=O)C(=O)[CH]c1ccc(Cl)cc1 + [H],3.556
C-H,COC(=O)C(=O)Cc1[c]cc(Cl)cc1 + [H],4.917
C-H,COC(=O)C(=O)Cc1c[c]c(Cl)cc1 + [H],4.968